Enthalpies of isomers of C8H12BN3O3S (computed, isolated molecules, 298.15 K, ±3 kJ/mol)

isomer                          relative enthalpy (kJ/mol)
CSCc1cnnc(NC(C)=O)c1B(O)O       0
C=C(/C=N\O)c1nc(SC)n(C)c1B(O)O  153